Relaxed molecules: calculated positions (Å); atoms in the order of the SMILES, hydrogens last

OCC[C@H]1O[C@H]1C1CC1

Positions:
O1 0.721 -2.408 -0.812
C2 1.593 -2.056 0.245
C3 1.160 -0.774 0.942
C4 1.364 0.427 0.062
O5 0.684 0.427 -1.217
C6 0.327 1.418 -0.244
C7 -1.065 1.377 0.284
C8 -2.199 1.462 -0.702
C9 -1.952 0.190 0.056
H10 0.594 -1.621 -1.349
H11 2.622 -1.953 -0.120
H12 1.573 -2.888 0.947
H13 1.758 -0.633 1.845
H14 0.118 -0.864 1.240
H15 2.395 0.755 -0.033
H16 0.673 2.411 -0.518
H17 -1.195 1.917 1.213
H18 -3.056 2.061 -0.441
H19 -1.930 1.466 -1.749
H20 -1.541 -0.643 -0.493
H21 -2.641 -0.073 0.844

C=C[C@H](S/C=C/Cc1ccccc1)C(=C)C

Positions:
C1 -3.163 0.251 -0.417
C2 -2.793 -0.974 -0.053
C3 -2.061 -1.364 1.204
S4 -1.612 0.038 2.285
C5 -0.328 0.748 1.331
C6 0.617 1.539 1.843
C7 1.683 2.215 1.019
C8 1.682 1.792 -0.424
C9 0.952 2.500 -1.377
C10 0.902 2.068 -2.699
C11 1.583 0.917 -3.082
C12 2.316 0.205 -2.138
C13 2.361 0.640 -0.819
C14 -0.860 -2.245 0.956
C15 -0.232 -2.267 -0.223
C16 -0.395 -3.058 2.127
H17 -2.942 1.115 0.193
H18 -3.704 0.405 -1.339
H19 -3.033 -1.814 -0.696
H20 -2.758 -1.923 1.839
H21 -0.364 0.537 0.270
H22 0.639 1.731 2.911
H23 2.657 1.994 1.464
H24 1.558 3.299 1.087
H25 0.415 3.392 -1.080
H26 0.332 2.627 -3.427
H27 1.547 0.581 -4.109
H28 2.851 -0.688 -2.430
H29 2.923 0.078 -0.084
H30 0.644 -2.884 -0.368
H31 -0.563 -1.669 -1.060
H32 -0.158 -2.409 2.971
H33 -1.180 -3.742 2.455
H34 0.487 -3.641 1.872